Distorted molecules, calculated positions (Å) and forces (meV/Å, ±9). Atoms in the order of the SMILES, hydrogens last

# C=CCC(=S)c1cccs1

Energy above the relaxed shape: 7942 meV

| atom | x (Å) | y (Å) | z (Å) | Fx (meV/Å) | Fy (meV/Å) | Fz (meV/Å) |
| --- | --- | --- | --- | --- | --- | --- |
| C1 | 0.966 | -2.576 | -0.565 | -12274 | -6426 | 8961 |
| C2 | -0.457 | -2.221 | -0.417 | 21242 | 7271 | -19258 |
| C3 | -0.900 | -0.966 | -1.261 | 7168 | -5790 | -8082 |
| C4 | -1.473 | -0.046 | -0.577 | -5465 | 10391 | 7043 |
| S5 | -3.165 | 0.161 | -0.414 | 2041 | -468 | -194 |
| C6 | -0.570 | 1.070 | 0.153 | 2269 | -4767 | -2315 |
| C7 | 0.869 | 1.038 | 0.298 | -443 | 996 | -675 |
| C8 | 1.373 | 2.079 | 1.111 | -11501 | -522 | -1482 |
| C9 | 0.191 | 2.869 | 1.691 | 4605 | -2221 | -1353 |
| S10 | -1.149 | 2.195 | 1.104 | -4926 | 2372 | 1709 |
| H11 | 1.623 | -2.168 | -1.070 | 5985 | 3763 | -5020 |
| H12 | 1.102 | -3.532 | 0.187 | 646 | 2520 | -2195 |
| H13 | -1.004 | -2.389 | 0.143 | -15782 | -6369 | 16760 |
| H14 | -1.438 | -1.125 | -2.255 | 187 | -709 | 1561 |
| H15 | 0.126 | -0.416 | -1.785 | -2202 | -1721 | 1533 |
| H16 | 1.475 | 0.408 | -0.352 | -34 | 1 | 531 |
| H17 | 2.209 | 2.281 | 1.444 | 8387 | 1580 | 2577 |
| H18 | 0.173 | 3.643 | 2.436 | 94 | 99 | -100 |

# O=NOc1ccc(C2CC2)o1

Energy above the relaxed shape: 2671 meV

| atom | x (Å) | y (Å) | z (Å) | Fx (meV/Å) | Fy (meV/Å) | Fz (meV/Å) |
| --- | --- | --- | --- | --- | --- | --- |
| O1 | 2.015 | -0.303 | 4.214 | 312 | 117 | -1183 |
| N2 | 2.086 | -0.291 | 3.061 | -710 | -545 | 1314 |
| O3 | 1.071 | -1.399 | 2.483 | 247 | 956 | 641 |
| C4 | 0.972 | -1.170 | 1.177 | -2878 | 2268 | 3902 |
| C5 | 1.589 | -1.752 | 0.235 | -571 | 1495 | -4338 |
| C6 | 1.063 | -1.128 | -1.015 | 6108 | -6273 | 1870 |
| C7 | 0.126 | -0.435 | -0.644 | -7627 | 8507 | 2690 |
| C8 | -0.741 | 0.516 | -1.350 | -2013 | 1500 | -1673 |
| C9 | -2.269 | 0.956 | -0.866 | 3078 | -1944 | 649 |
| C10 | -1.113 | 1.925 | -0.919 | 963 | -6549 | 7440 |
| O11 | 0.014 | -0.218 | 0.752 | 1625 | -2618 | -757 |
| H12 | 2.352 | -2.373 | 0.370 | 2807 | -2580 | 222 |
| H13 | 1.388 | -1.587 | -1.842 | 598 | -600 | -3534 |
| H14 | -0.591 | 0.528 | -2.416 | -211 | -572 | -283 |
| H15 | -2.399 | 0.365 | 0.077 | -473 | 1103 | -964 |
| H16 | -2.992 | 0.933 | -1.651 | -355 | 13 | -80 |
| H17 | -0.663 | 2.125 | 0.096 | -756 | 98 | -1093 |
| H18 | -1.175 | 2.697 | -1.452 | -145 | 5625 | -4822 |

# C=C(C)C(=C=O)CB(O)O

Energy above the relaxed shape: 3960 meV

| atom | x (Å) | y (Å) | z (Å) | Fx (meV/Å) | Fy (meV/Å) | Fz (meV/Å) |
| --- | --- | --- | --- | --- | --- | --- |
| C1 | -0.027 | 1.760 | 0.529 | -2031 | -3065 | 1280 |
| C2 | -0.581 | 0.491 | 0.786 | -4450 | 9022 | 1208 |
| C3 | -2.081 | 0.663 | 1.359 | 7775 | -8349 | 1403 |
| C4 | -0.055 | -0.667 | 0.436 | 1400 | -8585 | 693 |
| C5 | -0.661 | -1.869 | 0.884 | 498 | 3018 | -1127 |
| O6 | -1.275 | -2.832 | 1.057 | 109 | -414 | 145 |
| C7 | 1.378 | -0.922 | -0.046 | -3901 | 12115 | 1420 |
| B8 | 1.374 | -0.400 | -1.465 | 5429 | 1968 | -2985 |
| O9 | 0.425 | -0.367 | -2.374 | 1871 | 398 | -2113 |
| O10 | 2.686 | 0.063 | -2.007 | -2057 | -209 | -332 |
| H11 | -0.433 | 2.712 | 0.807 | -468 | -90 | 52 |
| H12 | 0.932 | 1.724 | 0.222 | 3165 | 458 | -1238 |
| H13 | -2.324 | 1.538 | 1.474 | -1905 | 9238 | 1560 |
| H14 | -2.735 | 0.251 | 0.777 | -3701 | -2678 | -3716 |
| H15 | -2.082 | 0.068 | 2.269 | -311 | 307 | 442 |
| H16 | 1.654 | -1.773 | -0.073 | 3181 | -11279 | 108 |
| H17 | 2.065 | -0.328 | 0.590 | -201 | -379 | -409 |
| H18 | -0.389 | -0.432 | -2.005 | -4025 | -521 | 1464 |
| H19 | 2.663 | 0.420 | -2.951 | -378 | -954 | 2142 |

# CP(C)[C@H](O)/C=C\C(=O)CC#N

Energy above the relaxed shape: 321 meV

| atom | x (Å) | y (Å) | z (Å) | Fx (meV/Å) | Fy (meV/Å) | Fz (meV/Å) |
| --- | --- | --- | --- | --- | --- | --- |
| C1 | 2.207 | 0.490 | -0.294 | -4 | 30 | -4 |
| P2 | 2.050 | -1.141 | 0.528 | 76 | 22 | 69 |
| C3 | 2.778 | -2.209 | -0.771 | -31 | -29 | 3 |
| C4 | 0.232 | -1.498 | 0.134 | 199 | 58 | -1125 |
| O5 | -0.134 | -1.379 | -1.211 | 188 | -189 | -446 |
| C6 | -0.577 | -0.702 | 1.039 | 1042 | -3108 | 4650 |
| C7 | -1.324 | 0.368 | 1.051 | -1136 | 2013 | -941 |
| C8 | -1.548 | 1.231 | -0.112 | -229 | 352 | -28 |
| O9 | -0.955 | 1.171 | -1.175 | 9 | -34 | 24 |
| C10 | -2.553 | 2.371 | 0.066 | -48 | 5 | -62 |
| C11 | -3.727 | 2.013 | 0.858 | 42 | 11 | -30 |
| N12 | -4.646 | 1.712 | 1.490 | -17 | -7 | 18 |
| H13 | 1.845 | 0.469 | -1.321 | 3 | 1 | 3 |
| H14 | 3.260 | 0.773 | -0.294 | -11 | -7 | 1 |
| H15 | 1.658 | 1.246 | 0.268 | 12 | -19 | -11 |
| H16 | 2.683 | -3.255 | -0.482 | 3 | 24 | -14 |
| H17 | 2.286 | -2.051 | -1.730 | 3 | -4 | -3 |
| H18 | 3.839 | -1.978 | -0.859 | -10 | 5 | 7 |
| H19 | 0.131 | -2.559 | 0.385 | -114 | 120 | 101 |
| H20 | -0.295 | -0.440 | -1.397 | 14 | -49 | 4 |
| H21 | -0.500 | -1.180 | 2.130 | -118 | 958 | -2265 |
| H22 | -1.829 | 0.687 | 1.954 | 120 | -171 | 28 |
| H23 | -2.853 | 2.710 | -0.922 | -4 | 11 | 17 |
| H24 | -2.037 | 3.195 | 0.563 | 12 | 9 | 7 |

# C=C=CP(C)C

Energy above the relaxed shape: 4027 meV

| atom | x (Å) | y (Å) | z (Å) | Fx (meV/Å) | Fy (meV/Å) | Fz (meV/Å) |
| --- | --- | --- | --- | --- | --- | --- |
| C1 | -1.376 | -1.511 | -1.884 | 1017 | -1254 | 1578 |
| C2 | -1.176 | -0.775 | -0.760 | -1815 | -2394 | -3455 |
| C3 | -1.319 | -0.303 | 0.413 | 2775 | 1906 | 2470 |
| P4 | 0.254 | 0.201 | 1.444 | -900 | -4562 | -1171 |
| C5 | 1.364 | -0.471 | 0.131 | 1394 | 2149 | 8246 |
| C6 | 0.504 | 1.833 | 1.060 | -6733 | 2238 | 3741 |
| H7 | -1.149 | -1.202 | -2.894 | -231 | 497 | 110 |
| H8 | -1.473 | -2.661 | -1.796 | 89 | 2042 | 124 |
| H9 | -2.143 | 0.097 | 0.920 | -1631 | 164 | -10 |
| H10 | 1.385 | -1.414 | 0.033 | -1178 | -7293 | -612 |
| H11 | 1.311 | -0.090 | -0.709 | -1283 | 4011 | -8017 |
| H12 | 2.394 | -0.419 | 0.349 | 1549 | 1072 | 1042 |
| H13 | 0.381 | 2.203 | 0.154 | -385 | 1356 | -4308 |
| H14 | -0.579 | 2.509 | 1.779 | 3329 | -1715 | -1864 |
| H15 | 1.354 | 2.065 | 1.495 | 4003 | 1784 | 2124 |

# [N-]=[N+]=NC(=O)c1ccc(Br)o1

Energy above the relaxed shape: 8898 meV

| atom | x (Å) | y (Å) | z (Å) | Fx (meV/Å) | Fy (meV/Å) | Fz (meV/Å) |
| --- | --- | --- | --- | --- | --- | --- |
| N1 | -0.306 | 4.501 | 0.295 | -1235 | -10427 | 2757 |
| N2 | -0.422 | 3.279 | 0.583 | 1479 | 9630 | -3543 |
| N3 | -0.512 | 1.861 | 0.355 | -9460 | 7586 | 5452 |
| C4 | 0.512 | 1.414 | -0.057 | 11285 | -3640 | -6785 |
| O5 | 1.647 | 1.916 | -0.619 | -5656 | -2810 | 3391 |
| C6 | -0.139 | -0.071 | -0.094 | 12794 | 7392 | -5872 |
| C7 | -0.773 | -0.874 | 0.559 | -12759 | -1494 | 6219 |
| C8 | -0.900 | -2.149 | 0.155 | 8691 | -1626 | -3404 |
| C9 | 0.601 | -2.071 | -0.471 | -552 | -896 | -932 |
| Br10 | 1.870 | -3.578 | -1.240 | -1825 | 2146 | 1066 |
| O11 | 1.072 | -0.757 | -0.660 | -3796 | -4374 | 472 |
| H12 | -1.813 | -0.473 | 0.916 | 2021 | -180 | 349 |
| H13 | -1.175 | -3.076 | 0.517 | -989 | -1305 | 825 |

# N#C[C@H](CC1CC1)Oc1ccccc1

Energy above the relaxed shape: 11695 meV

| atom | x (Å) | y (Å) | z (Å) | Fx (meV/Å) | Fy (meV/Å) | Fz (meV/Å) |
| --- | --- | --- | --- | --- | --- | --- |
| N1 | -2.441 | -0.671 | -2.536 | -1264 | -463 | -2021 |
| C2 | -1.787 | -0.404 | -1.644 | -522 | -103 | 106 |
| C3 | -1.116 | -0.155 | -0.456 | -2692 | -133 | 6485 |
| C4 | -2.065 | 0.532 | 0.782 | -4202 | 856 | -10855 |
| C5 | -1.632 | 0.715 | 2.014 | 11289 | 2975 | 6470 |
| C6 | -2.138 | 0.845 | 3.340 | -10424 | -15566 | -13969 |
| C7 | -1.194 | -0.576 | 2.948 | -3571 | 4697 | -920 |
| O8 | -0.193 | 0.786 | -0.472 | 4840 | 954 | -3070 |
| C9 | 0.859 | 0.347 | -1.331 | 5596 | -1866 | 1531 |
| C10 | 1.240 | -1.023 | -1.605 | -5122 | -3530 | -1918 |
| C11 | 2.307 | -1.688 | -2.360 | 2332 | 23128 | 7670 |
| C12 | 3.441 | -0.667 | -2.343 | -1283 | -4308 | -1696 |
| C13 | 3.263 | 0.660 | -1.808 | 7414 | -3290 | -3680 |
| C14 | 2.160 | 1.032 | -1.290 | -7885 | 6225 | 2942 |
| H15 | -0.860 | -1.025 | 0.108 | 858 | -1176 | -374 |
| H16 | -2.329 | 1.449 | -0.005 | 315 | -1208 | 2939 |
| H17 | -2.996 | 0.012 | 0.791 | -977 | -842 | -161 |
| H18 | -0.483 | 1.510 | 2.100 | -3102 | -2219 | -896 |
| H19 | -3.288 | 0.722 | 3.208 | 1811 | -106 | 1262 |
| H20 | -1.884 | 1.417 | 3.882 | 6400 | 13209 | 12665 |
| H21 | -1.928 | -1.337 | 2.687 | 839 | -536 | 1080 |
| H22 | -0.455 | -0.330 | 3.684 | 749 | -1359 | -232 |
| H23 | 0.337 | -1.797 | -1.565 | 1640 | 1552 | 304 |
| H24 | 2.261 | -2.502 | -2.597 | -515 | -15897 | -4698 |
| H25 | 4.374 | -1.126 | -2.841 | -1090 | 1667 | 966 |
| H26 | 4.251 | 1.249 | -1.947 | -2167 | -495 | 779 |
| H27 | 2.016 | 2.137 | -0.887 | 730 | -2167 | -708 |

# NC(=O)[C@H]1CCC=C1c1ccc([N+](=O)[O-])cc1

Energy above the relaxed shape: 7790 meV

| atom | x (Å) | y (Å) | z (Å) | Fx (meV/Å) | Fy (meV/Å) | Fz (meV/Å) |
| --- | --- | --- | --- | --- | --- | --- |
| N1 | -2.169 | 0.331 | -1.889 | 3529 | 3541 | 5185 |
| C2 | -0.931 | 0.359 | -2.423 | 1523 | 1164 | 3971 |
| O3 | -0.678 | -0.148 | -3.432 | 973 | -2109 | -4850 |
| C4 | 0.390 | 1.069 | -1.635 | -18981 | 7303 | 6120 |
| C5 | 0.197 | 2.549 | -1.999 | 3018 | -89 | 7862 |
| C6 | -0.593 | 3.185 | -0.585 | 3293 | 3092 | -4380 |
| C7 | -0.339 | 2.280 | 0.426 | 3697 | -7602 | -5970 |
| C8 | 0.199 | 1.002 | -0.120 | -2101 | 4154 | 1844 |
| C9 | 0.270 | -0.236 | 0.613 | 2196 | -2246 | -773 |
| C10 | 0.525 | -1.456 | -0.239 | -865 | 1331 | 14331 |
| C11 | 0.713 | -2.589 | 0.475 | 2056 | -4309 | 1914 |
| C12 | 0.922 | -2.583 | 2.009 | -1394 | -3182 | -6491 |
| N13 | 1.067 | -3.959 | 2.603 | -920 | 8815 | 6541 |
| O14 | 1.245 | -4.872 | 1.979 | 1058 | -6502 | -4163 |
| O15 | 1.034 | -3.853 | 3.878 | 39 | -1154 | -1634 |
| C16 | 0.637 | -1.473 | 2.681 | 813 | -2558 | 318 |
| C17 | 0.421 | -0.366 | 2.020 | -1432 | 6120 | -2178 |
| H18 | -2.365 | 0.770 | -0.977 | 796 | -326 | -823 |
| H19 | -2.951 | 0.009 | -2.236 | -4077 | -2313 | -3160 |
| H20 | 1.099 | 0.721 | -1.928 | 14519 | -7534 | -6391 |
| H21 | -0.325 | 2.920 | -2.742 | -2035 | 1028 | -4168 |
| H22 | 1.220 | 2.950 | -1.838 | -675 | 378 | -868 |
| H23 | -0.112 | 4.203 | -0.371 | -814 | -1082 | -372 |
| H24 | -1.589 | 3.354 | -0.855 | -1771 | 237 | -142 |
| H25 | -0.611 | 2.466 | 1.320 | -1665 | 698 | 6426 |
| H26 | 0.524 | -1.363 | -1.124 | -187 | 759 | -11855 |
| H27 | 0.899 | -3.695 | -0.048 | -532 | 3217 | 1370 |
| H28 | 0.654 | -1.538 | 3.683 | 127 | 186 | 3368 |
| H29 | 0.376 | 0.573 | 2.652 | -188 | -1016 | -1038 |